Bond dissociation enthalpy by substituent, calculated (isolated molecules, 298.15 K, machine-learned potential, ±0.02 eV)

| substituent | molecule | product | bond dissociation enthalpy (eV) |
| --- | --- | --- | --- |
| carboxy | O=C(O)NC(C(=O)O)c1ccco1 | O=C(O)N[CH]c1ccco1 + O=[C]O | 3.023 |
| methoxymethyl | COCNC(C(=O)O)c1ccco1 | COCN[CH]c1ccco1 + O=[C]O | 3.047 |
| cyclopropyl | O=C(O)C(NC1CC1)c1ccco1 | O=[C]O + [CH](NC1CC1)c1ccco1 | 3.052 |
| H | NC(C(=O)O)c1ccco1 | N[CH]c1ccco1 + O=[C]O | 3.055 |
| 4-pyridyl | O=C(O)C(Nc1ccncc1)c1ccco1 | O=[C]O + [CH](Nc1ccncc1)c1ccco1 | 3.085 |
| cyano | N#CNC(C(=O)O)c1ccco1 | N#CN[CH]c1ccco1 + O=[C]O | 3.095 |
| chloromethyl | O=C(O)C(NCCl)c1ccco1 | O=[C]O + ClCN[CH]c1ccco1 | 3.103 |